Conformers (calculated, isolated molecules, atoms numbered as in the SMILES, hydrogens last, from a machine-learned potential, ±0.4 kJ/mol):

C/N=C(\CF)CC=O:

conformer  shape                                                  relative energy (kJ/mol)
1          N2-C3-C4-F5 -168°; N2-C3-C6-C7 -112°; C3-C6-C7-O8 3°   0.0
2          N2-C3-C4-F5 56°; N2-C3-C6-C7 120°; C3-C6-C7-O8 7°      4.3
3          N2-C3-C4-F5 -178°; N2-C3-C6-C7 91°; C3-C6-C7-O8 130°   9.5
4          N2-C3-C4-F5 179°; N2-C3-C6-C7 108°; C3-C6-C7-O8 -136°  9.7
5          N2-C3-C4-F5 76°; N2-C3-C6-C7 105°; C3-C6-C7-O8 97°     13.9

C1CC[C@@]23SCC[C@@H]2CCC[C@@H]3NC1:

conformer  shape                                                                            relative energy (kJ/mol)
1          C3 on C4 equatorial; S5 on C4 axial; C7 on C8 equatorial; N13 on C12 equatorial  0.0
2          C3 on C4 equatorial; S5 on C4 axial; C7 on C8 equatorial; N13 on C12 equatorial  8.9
3          C3 on C4 equatorial; S5 on C4 axial; C7 on C8 equatorial; N13 on C12 equatorial  15.0
4          differs in other angles                                                          23.1

C1CC[C@@]23SCC[C@@H]2CCC[C@H]3NC1:

conformer  shape                                                                       relative energy (kJ/mol)
1          C3 on C4 equatorial; S5 on C4 axial; C7 on C8 equatorial; N13 on C12 axial  0.0
2          C3 on C4 axial; S5 on C4 equatorial; C7 on C8 axial; N13 on C12 equatorial  5.6
3          C3 on C4 equatorial; S5 on C4 axial; C7 on C8 equatorial; N13 on C12 axial  8.1
4          differs in other angles                                                     18.1
5          differs in other angles                                                     27.6

C1CC[C@@]23SCC[C@H]2CCC[C@H]3NC1:

conformer  shape                                                                            relative energy (kJ/mol)
1          C3 on C4 axial; S5 on C4 equatorial; C7 on C8 equatorial; N13 on C12 equatorial  0.0
2          differs in other angles                                                          11.6
3          differs in other angles                                                          21.4
4          differs in other angles                                                          25.2